Calculated enthalpies of isomers (gas phase, 298.15 K):

C3H5ClO3 (±1.4 kJ/mol):

isomer: ΔH relative to the lowest isomer listed (kJ/mol)
O=CCC(O)(O)Cl: 4
COC(=O)OCCl: 0

C4H8N2O3S (±1.9 kJ/mol):

N[C@@H]([C@@H]1COSC1)[N+](=O)[O-]: 314
CSN(NC(C)=O)C(=O)O: 0
O=[N+]([O-])N[C@@H]1C[C@H](S)CO1: 324
CS(=O)(=O)[C@@H]1C(=O)N[C@@H]1N: 35

C10H15NO (±0.9 kJ/mol):

C#CCC/C(=N\CCC=C)OC: 0
C#CCC/C(=N/CCC=C)OC: 17